## Bond lengths and angles, computed (isolated molecules, atoms numbered as in the SMILES, hydrogens last)

### CS(=O)(=O)[C@H](c1nnns1)[C@H](n1ncnc1/C(F)=N/O)[N+](=O)[O-]

{"bond": "C1-S2", "length_angstrom": 1.762}
{"bond": "S2=O3", "length_angstrom": 1.429}
{"bond": "S2=O4", "length_angstrom": 1.430}
{"bond": "S2-C5", "length_angstrom": 1.828}
{"bond": "C5-C6", "length_angstrom": 1.491}
{"bond": "C6:N7", "length_angstrom": 1.312}
{"bond": "N7:N8", "length_angstrom": 1.355}
{"bond": "N8:N9", "length_angstrom": 1.278}
{"bond": "N9:S10", "length_angstrom": 1.676}
{"bond": "C5-C11", "length_angstrom": 1.523}
{"bond": "C11-N12", "length_angstrom": 1.426}
{"bond": "N12:N13", "length_angstrom": 1.353}
{"bond": "N13:C14", "length_angstrom": 1.317}
{"bond": "C14:N15", "length_angstrom": 1.359}
{"bond": "N15:C16", "length_angstrom": 1.314}
{"bond": "C16-C17", "length_angstrom": 1.460}
{"bond": "C17-F18", "length_angstrom": 1.312}
{"bond": "C17=N19", "length_angstrom": 1.272}
{"bond": "N19-O20", "length_angstrom": 1.384}
{"bond": "C11-N21", "length_angstrom": 1.534}
{"bond": "N21=O22", "length_angstrom": 1.216}
{"bond": "N21-O23", "length_angstrom": 1.214}
{"bond": "S10:C6", "length_angstrom": 1.689}
{"bond": "C16:N12", "length_angstrom": 1.356}
{"bond": "C1-H24", "length_angstrom": 1.085}
{"bond": "C1-H25", "length_angstrom": 1.088}
{"bond": "C1-H26", "length_angstrom": 1.088}
{"bond": "C5-H27", "length_angstrom": 1.091}
{"bond": "C11-H28", "length_angstrom": 1.085}
{"bond": "C14-H29", "length_angstrom": 1.075}
{"bond": "O20-H30", "length_angstrom": 0.961}

{"angle": "C1-S2-O3", "value_degrees": 108.4}
{"angle": "C1-S2-O4", "value_degrees": 109.0}
{"angle": "C1-S2-C5", "value_degrees": 105.2}
{"angle": "O3-S2-O4", "value_degrees": 120.8}
{"angle": "O3-S2-C5", "value_degrees": 107.9}
{"angle": "O4-S2-C5", "value_degrees": 104.4}
{"angle": "S2-C5-C6", "value_degrees": 108.9}
{"angle": "S2-C5-C11", "value_degrees": 113.5}
{"angle": "C6-C5-C11", "value_degrees": 110.9}
{"angle": "C5-C6-N7", "value_degrees": 121.1}
{"angle": "C5-C6-S10", "value_degrees": 127.0}
{"angle": "N7-C6-S10", "value_degrees": 111.8}
{"angle": "C6-N7-N8", "value_degrees": 111.2}
{"angle": "N7-N8-N9", "value_degrees": 115.5}

### CS(=O)(=O)[C@H](c1nnns1)[C@H](n1ncnc1/C(F)=N\O)[N+](=O)[O-]

{"bond": "C1-S2", "length_angstrom": 1.762}
{"bond": "S2=O3", "length_angstrom": 1.429}
{"bond": "S2=O4", "length_angstrom": 1.430}
{"bond": "S2-C5", "length_angstrom": 1.829}
{"bond": "C5-C6", "length_angstrom": 1.491}
{"bond": "C6:N7", "length_angstrom": 1.312}
{"bond": "N7:N8", "length_angstrom": 1.355}
{"bond": "N8:N9", "length_angstrom": 1.278}
{"bond": "N9:S10", "length_angstrom": 1.677}
{"bond": "C5-C11", "length_angstrom": 1.524}
{"bond": "C11-N12", "length_angstrom": 1.430}
{"bond": "N12:N13", "length_angstrom": 1.355}
{"bond": "N13:C14", "length_angstrom": 1.315}
{"bond": "C14:N15", "length_angstrom": 1.358}
{"bond": "N15:C16", "length_angstrom": 1.322}
{"bond": "C16-C17", "length_angstrom": 1.450}
{"bond": "C17-F18", "length_angstrom": 1.344}
{"bond": "C17=N19", "length_angstrom": 1.269}
{"bond": "N19-O20", "length_angstrom": 1.360}
{"bond": "C11-N21", "length_angstrom": 1.534}
{"bond": "N21=O22", "length_angstrom": 1.214}
{"bond": "N21-O23", "length_angstrom": 1.215}
{"bond": "S10:C6", "length_angstrom": 1.689}
{"bond": "C16:N12", "length_angstrom": 1.352}
{"bond": "C1-H24", "length_angstrom": 1.087}
{"bond": "C1-H25", "length_angstrom": 1.085}
{"bond": "C1-H26", "length_angstrom": 1.089}
{"bond": "C5-H27", "length_angstrom": 1.091}
{"bond": "C11-H28", "length_angstrom": 1.083}
{"bond": "C14-H29", "length_angstrom": 1.075}
{"bond": "O20-H30", "length_angstrom": 0.982}

{"angle": "C1-S2-O3", "value_degrees": 109.0}
{"angle": "C1-S2-O4", "value_degrees": 108.4}
{"angle": "C1-S2-C5", "value_degrees": 105.6}
{"angle": "O3-S2-O4", "value_degrees": 120.8}
{"angle": "O3-S2-C5", "value_degrees": 104.4}
{"angle": "O4-S2-C5", "value_degrees": 107.6}
{"angle": "S2-C5-C6", "value_degrees": 109.0}
{"angle": "S2-C5-C11", "value_degrees": 113.2}
{"angle": "C6-C5-C11", "value_degrees": 111.0}
{"angle": "C5-C6-N7", "value_degrees": 120.9}
{"angle": "C5-C6-S10", "value_degrees": 127.2}
{"angle": "N7-C6-S10", "value_degrees": 111.9}
{"angle": "C6-N7-N8", "value_degrees": 111.2}
{"angle": "N7-N8-N9", "value_degrees": 115.5}

### CS(=O)(=O)[C@H](c1nnns1)[C@@H](n1ncnc1/C(F)=N/O)[N+](=O)[O-]

{"bond": "C1-S2", "length_angstrom": 1.757}
{"bond": "S2=O3", "length_angstrom": 1.432}
{"bond": "S2=O4", "length_angstrom": 1.432}
{"bond": "S2-C5", "length_angstrom": 1.827}
{"bond": "C5-C6", "length_angstrom": 1.490}
{"bond": "C6:N7", "length_angstrom": 1.313}
{"bond": "N7:N8", "length_angstrom": 1.353}
{"bond": "N8:N9", "length_angstrom": 1.278}
{"bond": "N9:S10", "length_angstrom": 1.676}
{"bond": "C5-C11", "length_angstrom": 1.526}
{"bond": "C11-N12", "length_angstrom": 1.428}
{"bond": "N12:N13", "length_angstrom": 1.355}
{"bond": "N13:C14", "length_angstrom": 1.318}
{"bond": "C14:N15", "length_angstrom": 1.360}
{"bond": "N15:C16", "length_angstrom": 1.314}
{"bond": "C16-C17", "length_angstrom": 1.461}
{"bond": "C17-F18", "length_angstrom": 1.313}
{"bond": "C17=N19", "length_angstrom": 1.270}
{"bond": "N19-O20", "length_angstrom": 1.378}
{"bond": "C11-N21", "length_angstrom": 1.533}
{"bond": "N21=O22", "length_angstrom": 1.213}
{"bond": "N21-O23", "length_angstrom": 1.216}
{"bond": "S10:C6", "length_angstrom": 1.695}
{"bond": "C16:N12", "length_angstrom": 1.358}
{"bond": "C1-H24", "length_angstrom": 1.087}
{"bond": "C1-H25", "length_angstrom": 1.086}
{"bond": "C1-H26", "length_angstrom": 1.088}
{"bond": "C5-H27", "length_angstrom": 1.089}
{"bond": "C11-H28", "length_angstrom": 1.086}
{"bond": "C14-H29", "length_angstrom": 1.075}
{"bond": "O20-H30", "length_angstrom": 0.961}

{"angle": "C1-S2-O3", "value_degrees": 109.9}
{"angle": "C1-S2-O4", "value_degrees": 109.5}
{"angle": "C1-S2-C5", "value_degrees": 102.8}
{"angle": "O3-S2-O4", "value_degrees": 119.7}
{"angle": "O3-S2-C5", "value_degrees": 106.2}
{"angle": "O4-S2-C5", "value_degrees": 107.3}
{"angle": "S2-C5-C6", "value_degrees": 109.0}
{"angle": "S2-C5-C11", "value_degrees": 106.6}
{"angle": "C6-C5-C11", "value_degrees": 116.1}
{"angle": "C5-C6-N7", "value_degrees": 119.6}
{"angle": "C5-C6-S10", "value_degrees": 128.7}
{"angle": "N7-C6-S10", "value_degrees": 111.5}
{"angle": "C6-N7-N8", "value_degrees": 111.3}
{"angle": "N7-N8-N9", "value_degrees": 115.7}

### CS(=O)(=O)[C@H](c1nnns1)[C@@H](n1ncnc1/C(F)=N\O)[N+](=O)[O-]

{"bond": "C1-S2", "length_angstrom": 1.764}
{"bond": "S2=O3", "length_angstrom": 1.429}
{"bond": "S2=O4", "length_angstrom": 1.430}
{"bond": "S2-C5", "length_angstrom": 1.821}
{"bond": "C5-C6", "length_angstrom": 1.489}
{"bond": "C6:N7", "length_angstrom": 1.313}
{"bond": "N7:N8", "length_angstrom": 1.354}
{"bond": "N8:N9", "length_angstrom": 1.279}
{"bond": "N9:S10", "length_angstrom": 1.675}
{"bond": "C5-C11", "length_angstrom": 1.526}
{"bond": "C11-N12", "length_angstrom": 1.432}
{"bond": "N12:N13", "length_angstrom": 1.356}
{"bond": "N13:C14", "length_angstrom": 1.316}
{"bond": "C14:N15", "length_angstrom": 1.357}
{"bond": "N15:C16", "length_angstrom": 1.323}
{"bond": "C16-C17", "length_angstrom": 1.452}
{"bond": "C17-F18", "length_angstrom": 1.339}
{"bond": "C17=N19", "length_angstrom": 1.270}
{"bond": "N19-O20", "length_angstrom": 1.360}
{"bond": "C11-N21", "length_angstrom": 1.533}
{"bond": "N21=O22", "length_angstrom": 1.213}
{"bond": "N21-O23", "length_angstrom": 1.216}
{"bond": "S10:C6", "length_angstrom": 1.691}
{"bond": "C16:N12", "length_angstrom": 1.353}
{"bond": "C1-H24", "length_angstrom": 1.088}
{"bond": "C1-H25", "length_angstrom": 1.087}
{"bond": "C1-H26", "length_angstrom": 1.085}
{"bond": "C5-H27", "length_angstrom": 1.091}
{"bond": "C11-H28", "length_angstrom": 1.082}
{"bond": "C14-H29", "length_angstrom": 1.075}
{"bond": "O20-H30", "length_angstrom": 0.981}

{"angle": "C1-S2-O3", "value_degrees": 108.8}
{"angle": "C1-S2-O4", "value_degrees": 108.2}
{"angle": "C1-S2-C5", "value_degrees": 105.2}
{"angle": "O3-S2-O4", "value_degrees": 121.7}
{"angle": "O3-S2-C5", "value_degrees": 105.9}
{"angle": "O4-S2-C5", "value_degrees": 105.8}
{"angle": "S2-C5-C6", "value_degrees": 110.2}
{"angle": "S2-C5-C11", "value_degrees": 109.8}
{"angle": "C6-C5-C11", "value_degrees": 113.5}
{"angle": "C5-C6-N7", "value_degrees": 122.3}
{"angle": "C5-C6-S10", "value_degrees": 125.9}
{"angle": "N7-C6-S10", "value_degrees": 111.8}
{"angle": "C6-N7-N8", "value_degrees": 111.2}
{"angle": "N7-N8-N9", "value_degrees": 115.6}

### NCc1ccc(C=O)c2cccnc12

{"bond": "N1-C2", "length_angstrom": 1.460}
{"bond": "C2-C3", "length_angstrom": 1.507}
{"bond": "C3:C4", "length_angstrom": 1.372}
{"bond": "C4:C5", "length_angstrom": 1.408}
{"bond": "C5:C6", "length_angstrom": 1.376}
{"bond": "C6-C7", "length_angstrom": 1.476}
{"bond": "C7=O8", "length_angstrom": 1.212}
{"bond": "C6:C9", "length_angstrom": 1.430}
{"bond": "C9:C10", "length_angstrom": 1.416}
{"bond": "C10:C11", "length_angstrom": 1.370}
{"bond": "C11:C12", "length_angstrom": 1.408}
{"bond": "C12:N13", "length_angstrom": 1.315}
{"bond": "N13:C14", "length_angstrom": 1.362}
{"bond": "C14:C3", "length_angstrom": 1.431}
{"bond": "C14:C9", "length_angstrom": 1.418}
{"bond": "N1-H15", "length_angstrom": 1.012}
{"bond": "N1-H16", "length_angstrom": 1.012}
{"bond": "C2-H17", "length_angstrom": 1.090}
{"bond": "C2-H18", "length_angstrom": 1.089}
{"bond": "C4-H19", "length_angstrom": 1.082}
{"bond": "C5-H20", "length_angstrom": 1.083}
{"bond": "C7-H21", "length_angstrom": 1.105}
{"bond": "C10-H22", "length_angstrom": 1.078}
{"bond": "C11-H23", "length_angstrom": 1.080}
{"bond": "C12-H24", "length_angstrom": 1.083}

{"angle": "N1-C2-C3", "value_degrees": 115.0}
{"angle": "C2-C3-C4", "value_degrees": 121.3}
{"angle": "C2-C3-C14", "value_degrees": 119.8}
{"angle": "C4-C3-C14", "value_degrees": 118.9}
{"angle": "C3-C4-C5", "value_degrees": 120.9}
{"angle": "C4-C5-C6", "value_degrees": 121.5}
{"angle": "C5-C6-C7", "value_degrees": 115.9}
{"angle": "C5-C6-C9", "value_degrees": 119.4}
{"angle": "C7-C6-C9", "value_degrees": 124.6}
{"angle": "C6-C7-O8", "value_degrees": 126.9}
{"angle": "C6-C9-C10", "value_degrees": 123.9}
{"angle": "C6-C9-C14", "value_degrees": 118.6}
{"angle": "C10-C9-C14", "value_degrees": 117.5}
{"angle": "C9-C10-C11", "value_degrees": 119.0}

### O=C(c1ccc(F)[nH]1)[C@H]1CC[C@@H](OC(F)(F)F)C1

{"bond": "O1=C2", "length_angstrom": 1.222}
{"bond": "C2-C3", "length_angstrom": 1.454}
{"bond": "C3:C4", "length_angstrom": 1.383}
{"bond": "C4:C5", "length_angstrom": 1.416}
{"bond": "C5:C6", "length_angstrom": 1.373}
{"bond": "C6-F7", "length_angstrom": 1.320}
{"bond": "C6:N8", "length_angstrom": 1.345}
{"bond": "C2-C9", "length_angstrom": 1.513}
{"bond": "C9-C10", "length_angstrom": 1.545}
{"bond": "C10-C11", "length_angstrom": 1.525}
{"bond": "C11-C12", "length_angstrom": 1.518}
{"bond": "C12-O13", "length_angstrom": 1.453}
{"bond": "O13-C14", "length_angstrom": 1.332}
{"bond": "C14-F15", "length_angstrom": 1.321}
{"bond": "C14-F16", "length_angstrom": 1.343}
{"bond": "C14-F17", "length_angstrom": 1.340}
{"bond": "C12-C18", "length_angstrom": 1.533}
{"bond": "N8:C3", "length_angstrom": 1.378}
{"bond": "C18-C9", "length_angstrom": 1.541}
{"bond": "C4-H19", "length_angstrom": 1.076}
{"bond": "C5-H20", "length_angstrom": 1.074}
{"bond": "N8-H21", "length_angstrom": 1.006}
{"bond": "C9-H22", "length_angstrom": 1.092}
{"bond": "C10-H23", "length_angstrom": 1.088}
{"bond": "C10-H24", "length_angstrom": 1.091}
{"bond": "C11-H25", "length_angstrom": 1.087}
{"bond": "C11-H26", "length_angstrom": 1.092}
{"bond": "C12-H27", "length_angstrom": 1.087}
{"bond": "C18-H28", "length_angstrom": 1.087}
{"bond": "C18-H29", "length_angstrom": 1.089}

{"angle": "O1-C2-C3", "value_degrees": 119.9}
{"angle": "O1-C2-C9", "value_degrees": 122.7}
{"angle": "C3-C2-C9", "value_degrees": 117.4}
{"angle": "C2-C3-C4", "value_degrees": 133.9}
{"angle": "C2-C3-N8", "value_degrees": 118.7}
{"angle": "C4-C3-N8", "value_degrees": 107.4}
{"angle": "C3-C4-C5", "value_degrees": 108.1}
{"angle": "C4-C5-C6", "value_degrees": 105.2}
{"angle": "C5-C6-F7", "value_degrees": 129.6}
{"angle": "C5-C6-N8", "value_degrees": 110.8}
{"angle": "F7-C6-N8", "value_degrees": 119.6}
{"angle": "C6-N8-C3", "value_degrees": 108.4}
{"angle": "C2-C9-C10", "value_degrees": 111.4}
{"angle": "C2-C9-C18", "value_degrees": 113.5}